Computed reaction energies (isolated molecules, 298.15 K, machine-learned potential, ±3 kJ/mol)

reaction	type	heat of reaction (kJ/mol)	ΔG (kJ/mol)
NC(=O)CC#CC[N+](=O)[O-] + C = CC#CCC(N)=O + C[N+](=O)[O-]	exchange of groups with methane	3	-13
NC(=O)CC#CC[N+](=O)[O-] + ClCl = NC(=O)CC#CC(Cl)[N+](=O)[O-] + Cl	chlorination of a saturated carbon	-88	-85
NC(=O)CC#CCc1ccccc1 + ClCl = NC(=O)C(Cl)C#CCc1ccccc1 + Cl	chlorination of a saturated carbon	-95	-92
NC(=O)CC#CCc1ccccc1 + C = CC#CCc1ccccc1 + CC(N)=O	exchange of groups with methane	16	-2
NCC#CCC(=O)O = CC#CCN + O=C=O	loss of carbon dioxide	-41	-86
NCC#CCC(=O)O + CO = COC(=O)CC#CCN + O	esterification with methanol	-21	-15
NCC#CCC(N)=O + ClCl = NCC#CC(Cl)C(N)=O + Cl	chlorination of a saturated carbon	-98	-95
NCC#CCC(N)=O + C = CCC#CCN + NC=O	exchange of groups with methane	37	27